# Bond dissociation enthalpy by substituent, computed (isolated molecules, 298.15 K, from a machine-learned potential, ±3 kJ/mol)

| substituent | molecule | product | bond dissociation enthalpy (kJ/mol) |
| --- | --- | --- | --- |
| ethyl | CCCNC(=O)c1cccc(C#N)c1 | CCCN[C]=O + N#Cc1c[c]ccc1 | 423 |
| vinyl | C=CCNC(=O)c1cccc(C#N)c1 | C=CCN[C]=O + N#Cc1c[c]ccc1 | 423 |
| methylthio | CSCNC(=O)c1cccc(C#N)c1 | CSCN[C]=O + N#Cc1c[c]ccc1 | 423 |
| tert-butyl | CC(C)(C)CNC(=O)c1cccc(C#N)c1 | CC(C)(C)CN[C]=O + N#Cc1c[c]ccc1 | 424 |
| isopropyl | CC(C)CNC(=O)c1cccc(C#N)c1 | CC(C)CN[C]=O + N#Cc1c[c]ccc1 | 424 |
| hydroxymethyl | N#Cc1cccc(C(=O)NCCO)c1 | N#Cc1c[c]ccc1 + O=[C]NCCO | 424 |
| chloro | N#Cc1cccc(C(=O)NCCl)c1 | N#Cc1c[c]ccc1 + O=[C]NCCl | 425 |
| bromo | N#Cc1cccc(C(=O)NCBr)c1 | N#Cc1c[c]ccc1 + O=[C]NCBr | 426 |
| methoxycarbonyl | COC(=O)CNC(=O)c1cccc(C#N)c1 | COC(=O)CN[C]=O + N#Cc1c[c]ccc1 | 427 |
| carbamoyl | N#Cc1cccc(C(=O)NCC(N)=O)c1 | N#Cc1c[c]ccc1 + NC(=O)CN[C]=O | 428 |
| hydroxy | N#Cc1cccc(C(=O)NCO)c1 | N#Cc1c[c]ccc1 + O=[C]NCO | 428 |
| nitro | N#Cc1cccc(C(=O)NC[N+](=O)[O-])c1 | N#Cc1c[c]ccc1 + O=[C]NC[N+](=O)[O-] | 431 |